Electron affinities of radicals (computed, gas phase, 298.15 K, machine-learned potential, ±0.5 kcal/mol):

{"radical": "CNC1CNC1[S]", "anion": "CNC1CNC1[S-]", "electron_affinity_kcal_per_mol": 54.3}
{"radical": "C[N]C1CNCCCN1", "anion": "C[N-]C1CNCCCN1", "electron_affinity_kcal_per_mol": 25.3}
{"radical": "CNC1C[N]CCCN1", "anion": "CNC1C[N-]CCCN1", "electron_affinity_kcal_per_mol": 21.9}
{"radical": "CNC1CNCCC[N]1", "anion": "CNC1CNCCC[N-]1", "electron_affinity_kcal_per_mol": 25.2}
{"radical": "C[N]C1CNCOC1N", "anion": "C[N-]C1CNCOC1N", "electron_affinity_kcal_per_mol": 28.4}
{"radical": "CNC1C[N]COC1N", "anion": "CNC1C[N-]COC1N", "electron_affinity_kcal_per_mol": 31.4}
{"radical": "CNC1CNCOC1[NH]", "anion": "CNC1CNCOC1[NH-]", "electron_affinity_kcal_per_mol": 36.4}
{"radical": "C[N]C1CSCCC1O", "anion": "C[N-]C1CSCCC1O", "electron_affinity_kcal_per_mol": 35.1}
{"radical": "CNC1CSCCC1[O]", "anion": "CNC1CSCCC1[O-]", "electron_affinity_kcal_per_mol": 56.4}
{"radical": "C[N]C1CSCN1CN", "anion": "C[N-]C1CSCN1CN", "electron_affinity_kcal_per_mol": 35.2}
{"radical": "CNC1CSCN1C[NH]", "anion": "CNC1CSCN1C[NH-]", "electron_affinity_kcal_per_mol": 36.2}
{"radical": "CNC1NC[C](C#N)S1", "anion": "CNC1NC[C-](C#N)S1", "electron_affinity_kcal_per_mol": 40.4}
{"radical": "[CH2]C(=O)C1SC1NC", "anion": "[CH2-]C(=O)C1SC1NC", "electron_affinity_kcal_per_mol": 52.1}